Distorted molecules: calculated positions (Å), relaxed positions (Å), forces (eV/Å, ±0.009) and work on the way back, half of force times distance (eV); atoms in the order of the SMILES, hydrogens last

# CC(=O)Cc1ccc(-c2ccco2)[nH]1

atom x y z x0 y0 z0 Fx Fy Fz work
C1 -1.60 -2.21 2.74 -1.65 -2.29 2.73 -1.62 -6.96 -1.99 0.33
C2 -1.88 -1.97 1.29 -1.89 -1.93 1.29 -0.10 2.87 0.57 0.06
O3 -1.56 -2.63 0.36 -1.60 -2.67 0.38 0.26 -1.40 -0.61 0.02
C4 -2.46 -0.55 0.99 -2.45 -0.55 1.00 0.48 -0.40 2.56 0.02
C5 -1.27 0.30 0.65 -1.31 0.36 0.65 -1.76 1.77 2.00 0.09
C6 -0.93 1.55 1.22 -0.92 1.57 1.17 0.09 -0.82 -0.43 0.00
C7 0.22 1.97 0.48 0.24 1.99 0.46 -0.34 2.23 1.43 0.00
C8 0.47 1.07 -0.46 0.51 1.01 -0.48 1.94 -3.04 -3.32 0.16
C9 1.61 0.94 -1.48 1.57 0.89 -1.45 -4.79 -0.81 2.97 0.16
C10 2.61 1.68 -1.82 2.64 1.67 -1.78 3.46 2.75 -0.35 0.03
C11 3.27 0.97 -2.86 3.31 1.00 -2.84 -0.03 0.45 0.31 0.01
C12 2.56 -0.15 -3.08 2.61 -0.13 -3.08 1.21 1.82 0.46 0.05
O13 1.55 -0.17 -2.23 1.54 -0.22 -2.24 -1.96 -1.82 0.20 0.05
N14 -0.46 0.03 -0.36 -0.44 0.03 -0.35 1.68 -0.18 -1.38 0.01
H15 -2.56 -2.37 3.23 -2.60 -2.36 3.25 -0.04 0.25 0.08 0.00
H16 -1.10 -1.48 3.21 -1.08 -1.49 3.21 2.25 2.93 1.70 0.01
H17 -1.10 -3.30 2.78 -1.12 -3.23 2.80 -0.64 2.71 0.25 0.10
H18 -3.10 -0.70 0.16 -3.15 -0.64 0.17 -0.90 0.30 -0.70 0.03
H19 -2.96 -0.12 1.94 -2.97 -0.14 1.87 0.56 -0.64 -1.83 0.07
H20 -1.40 2.13 2.03 -1.41 2.10 1.96 0.17 -0.76 -0.62 0.03
H21 0.77 2.90 0.57 0.80 2.89 0.60 -0.19 -0.27 0.19 0.00
H22 2.97 2.60 -1.35 2.91 2.60 -1.31 -0.46 -0.52 -0.30 0.01
H23 4.18 1.24 -3.30 4.20 1.32 -3.36 1.04 0.37 -0.74 0.05
H24 2.80 -0.91 -3.73 2.72 -0.94 -3.78 -0.22 -1.86 -1.10 0.06
H25 -0.42 -0.86 -0.89 -0.45 -0.84 -0.86 -0.08 1.04 0.63 0.02

Sum of the work: 1.38 eV. Energy above the relaxed shape: 1.38 eV

# CC(=O)NCOCOCOC(F)(F)F

atom x y z x0 y0 z0 Fx Fy Fz work
C1 1.11 1.05 3.00 1.11 1.05 3.00 0.00 0.00 -0.03 0.00
C2 0.08 0.84 1.92 0.08 0.84 1.92 -0.02 -0.04 0.04 0.00
O3 0.02 1.55 0.94 0.02 1.55 0.94 0.01 0.03 -0.04 0.00
N4 -0.79 -0.19 2.14 -0.79 -0.19 2.14 0.03 0.03 0.02 0.00
C5 -1.85 -0.52 1.22 -1.85 -0.52 1.22 -0.03 -0.02 -0.02 0.00
O6 -1.55 -1.62 0.40 -1.55 -1.62 0.40 -0.04 0.05 0.00 0.00
C7 -0.63 -1.34 -0.61 -0.63 -1.34 -0.61 0.07 -0.14 0.09 0.00
O8 -1.22 -0.48 -1.56 -1.22 -0.48 -1.56 0.03 0.18 -0.16 0.00
C9 -0.45 0.56 -2.03 -0.45 0.56 -2.03 -0.25 -0.05 0.38 0.00
O10 0.24 0.23 -3.25 0.24 0.23 -3.25 0.86 -0.99 0.32 0.00
C11 1.50 -0.21 -3.13 1.50 -0.21 -3.13 0.06 -1.28 0.72 0.00
F12 1.98 -0.44 -4.34 1.98 -0.44 -4.34 -0.18 -0.51 1.04 0.00
F13 1.60 -1.58 -2.29 1.59 -1.35 -2.43 -0.19 3.88 -2.38 0.61
F14 2.30 0.67 -2.52 2.30 0.67 -2.52 -0.39 -1.17 0.06 0.00
H15 0.89 2.00 3.49 0.89 2.00 3.49 0.00 0.01 0.01 0.00
H16 1.12 0.26 3.75 1.12 0.26 3.75 0.00 0.00 0.00 0.00
H17 2.09 1.13 2.54 2.09 1.13 2.54 0.00 0.00 0.00 0.00
H18 -0.65 -0.78 2.94 -0.65 -0.78 2.94 0.00 0.00 0.00 0.00
H19 -2.06 0.37 0.62 -2.06 0.37 0.62 0.00 0.00 0.01 0.00
H20 -2.74 -0.81 1.78 -2.74 -0.81 1.78 0.01 0.01 0.00 0.00
H21 -0.39 -2.30 -1.07 -0.39 -2.30 -1.07 0.00 0.04 0.00 0.00
H22 0.28 -0.88 -0.21 0.28 -0.88 -0.21 0.00 -0.02 -0.02 0.00
H23 0.26 0.91 -1.28 0.26 0.91 -1.28 0.01 -0.01 -0.02 0.00
H24 -1.12 1.36 -2.32 -1.12 1.36 -2.32 0.02 0.00 -0.04 0.00

Sum of the work: 0.61 eV. Energy above the relaxed shape: 0.80 eV

# C(=C/c1ccncc1)/C=C/[C@@H]1CO1

atom x y z x0 y0 z0 Fx Fy Fz work
C1 -0.78 0.39 1.36 -0.70 0.45 1.40 3.40 3.94 5.05 0.36
C2 0.51 1.03 1.71 0.49 1.03 1.65 -3.60 -3.93 -4.81 0.18
C3 1.74 0.99 0.83 1.69 0.99 0.82 -3.93 -1.12 1.56 0.09
C4 2.05 -0.13 0.14 2.12 -0.15 0.14 4.03 0.23 -1.14 0.14
C5 3.36 -0.03 -0.55 3.30 -0.10 -0.60 -1.09 -4.42 -1.85 0.23
N6 4.10 1.00 -0.78 4.06 0.98 -0.72 -0.83 2.52 3.21 0.09
C7 3.65 2.10 0.07 3.66 2.07 -0.06 3.47 1.88 -5.46 0.34
C8 2.48 2.13 0.71 2.51 2.12 0.71 0.22 2.12 2.15 -0.01
C9 -1.13 -0.34 0.22 -1.07 -0.29 0.21 8.83 5.02 0.51 0.39
C10 -2.19 -0.89 0.11 -2.26 -0.91 0.09 -8.88 -6.89 -4.58 0.43
C11 -2.60 -1.75 -1.08 -2.67 -1.63 -1.12 -1.13 2.91 0.81 0.20
C12 -4.05 -1.84 -1.47 -4.09 -1.75 -1.49 -1.90 2.23 -1.76 0.16
O13 -3.39 -2.84 -0.82 -3.40 -2.85 -0.91 -0.20 -3.03 0.29 0.00
H14 -1.58 0.57 2.22 -1.48 0.57 2.14 1.48 -0.57 -1.97 0.15
H15 0.51 1.60 2.54 0.57 1.63 2.55 0.16 1.79 2.69 0.05
H16 1.64 -1.11 0.19 1.58 -1.08 0.22 -0.56 -0.11 0.24 0.02
H17 3.75 -1.03 -1.09 3.64 -0.99 -1.12 -1.08 2.23 1.18 0.09
H18 4.22 3.12 -0.29 4.29 2.95 -0.15 -1.24 -2.50 1.57 0.28
H19 2.20 3.04 1.30 2.24 3.04 1.23 0.21 -0.86 -0.76 0.03
H20 -0.47 -0.24 -0.59 -0.38 -0.33 -0.62 0.91 -0.45 -0.76 0.07
H21 -2.96 -0.86 0.79 -2.97 -0.90 0.91 -1.70 0.01 2.19 0.14
H22 -2.02 -1.84 -1.95 -1.94 -1.69 -1.92 1.38 -0.11 -0.56 0.04
H23 -4.88 -1.40 -0.94 -4.83 -1.29 -0.85 0.55 0.28 0.74 0.06
H24 -4.43 -1.79 -2.57 -4.36 -1.87 -2.53 1.48 -1.17 1.43 0.13

Sum of the work: 3.65 eV. Energy above the relaxed shape: 3.62 eV

# CO[C@@H](CC(C)(C)C)N=O

atom x y z x0 y0 z0 Fx Fy Fz work
C1 -2.22 -0.46 -2.14 -2.25 -0.50 -2.13 -0.97 -2.59 0.11 0.07
O2 -1.69 0.20 -1.06 -1.69 0.21 -1.04 0.99 1.12 1.89 0.02
C3 -1.32 -0.59 0.07 -1.32 -0.60 0.02 0.16 -0.39 -2.67 0.07
C4 -0.37 0.16 0.97 -0.40 0.15 0.97 -1.26 -0.36 1.24 0.02
C5 1.05 0.34 0.54 1.06 0.33 0.53 1.48 -0.35 -1.22 0.02
C6 1.82 1.03 1.63 1.78 1.05 1.68 -3.07 0.71 2.69 0.14
C7 1.74 -1.01 0.29 1.73 -1.03 0.31 -1.13 -0.84 1.60 0.03
C8 1.21 1.17 -0.74 1.18 1.17 -0.73 -1.87 0.09 -0.10 0.03
N9 -2.47 -1.07 0.85 -2.48 -1.08 0.87 -0.78 0.02 0.57 0.01
O10 -3.55 -0.61 0.54 -3.54 -0.62 0.55 0.73 -0.18 0.00 0.00
H11 -2.41 0.24 -2.94 -2.40 0.22 -2.93 0.12 0.42 -0.33 -0.01
H12 -3.19 -0.94 -1.86 -3.20 -0.96 -1.88 0.66 0.36 -0.44 0.00
H13 -1.55 -1.29 -2.49 -1.55 -1.27 -2.47 -0.39 0.66 0.02 0.01
H14 -0.87 -1.53 -0.34 -0.87 -1.54 -0.32 -0.25 0.45 0.55 0.00
H15 -0.85 1.13 1.16 -0.86 1.13 1.14 0.20 -0.03 0.04 0.00
H16 -0.40 -0.41 1.94 -0.42 -0.39 1.93 0.15 0.56 -0.69 0.01
H17 1.72 0.44 2.59 1.74 0.46 2.60 0.43 0.61 -1.00 0.01
H18 1.30 2.03 1.87 1.32 2.02 1.87 0.97 -1.19 -0.40 0.02
H19 2.83 1.20 1.40 2.83 1.21 1.42 1.54 0.23 -0.40 0.00
H20 1.29 -1.53 -0.54 1.30 -1.56 -0.54 -0.13 -0.23 -0.46 0.00
H21 1.63 -1.68 1.19 1.63 -1.66 1.19 0.13 0.66 -0.85 0.01
H22 2.78 -0.90 0.11 2.79 -0.89 0.11 0.88 0.21 -0.22 0.01
H23 2.25 1.34 -0.97 2.23 1.35 -0.96 0.52 0.13 -0.09 -0.01
H24 0.68 2.14 -0.58 0.68 2.13 -0.61 0.48 -0.33 -0.24 0.01
H25 0.71 0.69 -1.59 0.72 0.68 -1.59 0.41 0.26 0.41 0.00

Sum of the work: 0.45 eV. Energy above the relaxed shape: 0.46 eV